## Bonds broken and formed (computed, isolated molecules, 298.15 K, bond dissociation enthalpies in kJ/mol, ±2 kJ/mol)

O=CC(=O)c1ccncc1 + water, O -> O=C(O)c1ccncc1 + formaldehyde, C=O; broken C-C in O=CC(=O)c1ccncc1 299.8, O-H in water, O 496.4; formed C-O in O=C(O)c1ccncc1 461.4, C-H in formaldehyde, C=O 368.5; ΔH 796.2 - 829.9 = -33.7 kJ/mol

CC(=O)COCCl + bromine, BrBr -> CC(=O)COC(Cl)Br + hydrogen bromide, Br; broken C-H in CC(=O)COCCl 405.1, Br-Br in bromine, BrBr 192.5; formed C-Br in CC(=O)COC(Cl)Br 271.6, H-Br in hydrogen bromide, Br 364.7; ΔH 597.6 - 636.3 = -38.7 kJ/mol